Computed bond dissociation enthalpies (gas phase, 298.15 K, some bonds left out, ±0.5 kcal/mol)

**COc1nncs1**

bond	radicals formed	bond dissociation enthalpy (kcal/mol)
C-O	[CH3] (methyl radical) + [O]c1nncs1	63.9
C-O	C[O] (methoxy radical) + [c]1nncs1	105.7
C-H	[CH2]Oc1nncs1 + [H] (hydrogen atom)	100.2
C-H	COc1nn[c]s1 + [H] (hydrogen atom)	112.9

**CC(=O)NCSCNC(C)=O**

bond	radicals formed	bond dissociation enthalpy (kcal/mol)
C-C	[CH3] (methyl radical) + CC(=O)NCSCN[C]=O	89.0
C-N	C[C]=O (acetyl radical) + CC(=O)NCSC[NH]	98.5
C-N	CC([NH])=O + [CH2]SCNC(C)=O	92.8
C-S	[CH2]NC(C)=O + CC(=O)NC[S]	73.0
C-H	[CH2]C(=O)NCSCNC(C)=O + [H] (hydrogen atom)	98.3
N-H	CC(=O)[N]CSCNC(C)=O + [H] (hydrogen atom)	108.6
C-H	CC(=O)N[CH]SCNC(C)=O + [H] (hydrogen atom)	91.3

**COCCC(O)(OC)c1ccc(C#N)cc1**

bond	radicals formed	bond dissociation enthalpy (kcal/mol)
C-O	[CH3] (methyl radical) + COC(O)(CC[O])c1ccc(C#N)cc1	85.0
C-O	C[O] (methoxy radical) + [CH2]CC(O)(OC)c1ccc(C#N)cc1	88.6
C-C	[CH2]OC + [CH2]C(O)(OC)c1ccc(C#N)cc1	91.7
C-C	[CH2]COC + CO[C](O)c1ccc(C#N)cc1	82.2
C-O	COCC[C](OC)c1ccc(C#N)cc1 + [OH] (hydroxyl radical)	91.9
C-O	COCC[C](O)c1ccc(C#N)cc1 + C[O] (methoxy radical)	76.8
C-O	COCCC([O])(O)c1ccc(C#N)cc1 + [CH3] (methyl radical)	86.7
C-C	COCC[C](O)OC + N#Cc1cc[c]cc1	101.3
C-C	COCCC(O)(OC)c1cc[c]cc1 + [C]#N	134.4
C-H	[CH2]OCCC(O)(OC)c1ccc(C#N)cc1 + [H] (hydrogen atom)	100.1
C-H	CO[CH]CC(O)(OC)c1ccc(C#N)cc1 + [H] (hydrogen atom)	95.9
C-H	COC[CH]C(O)(OC)c1ccc(C#N)cc1 + [H] (hydrogen atom)	102.8
O-H	COCCC([O])(OC)c1ccc(C#N)cc1 + [H] (hydrogen atom)	111.3
C-H	[CH2]OC(O)(CCOC)c1ccc(C#N)cc1 + [H] (hydrogen atom)	99.6
C-H	COCCC(O)(OC)c1[c]cc(C#N)cc1 + [H] (hydrogen atom)	113.6
C-H	COCCC(O)(OC)c1c[c]c(C#N)cc1 + [H] (hydrogen atom)	114.3

**CC(=O)N1CCCSC1**

bond	radicals formed	bond dissociation enthalpy (kcal/mol)
C-C	[CH3] (methyl radical) + O=[C]N1CCCSC1	87.4
C-N	C[C]=O (acetyl radical) + C1C[N]CSC1	90.8
C-H	[CH2]C(=O)N1CCCSC1 + [H] (hydrogen atom)	99.5
C-H	CC(=O)N1[CH]CCSC1 + [H] (hydrogen atom)	94.4
C-H	CC(=O)N1C[CH]CSC1 + [H] (hydrogen atom)	99.8
C-H	CC(=O)N1CC[CH]SC1 + [H] (hydrogen atom)	93.8
C-H	CC(=O)N1[CH]SCCC1 + [H] (hydrogen atom)	91.5

**OCC#CCS**

bond	radicals formed	bond dissociation enthalpy (kcal/mol)
C-O	[OH] (hydroxyl radical) + [CH2]C#CCS	80.3
C-C	[CH2]O + [C]#CCS	119.6
C-C	[C]#CCO + [CH2]S	116.6
C-S	[CH2]C#CCO + [SH] (sulfanyl radical)	61.5
O-H	[O]CC#CCS + [H] (hydrogen atom)	106.3
C-H	O[CH]C#CCS + [H] (hydrogen atom)	83.3
C-H	OCC#C[CH]S + [H] (hydrogen atom)	83.2
S-H	OCC#CC[S] + [H] (hydrogen atom)	87.6

**C#CCC1C=CC=CC1=O**

bond	radicals formed	bond dissociation enthalpy (kcal/mol)
C-C	[C]#C + [CH2]C1C=CC=CC1=O	125.8
C-C	C#C[CH2] + O=C1[CH]C=CC=C1	47.6
C-H	[C]#CCC1C=CC=CC1=O + [H] (hydrogen atom)	133.2
C-H	C#C[CH]C1C=CC=CC1=O + [H] (hydrogen atom)	89.9
C-H	C#CC[C]1C=CC=CC1=O + [H] (hydrogen atom)	66.5
C-H	C#CCC1[C]=CC=CC1=O + [H] (hydrogen atom)	110.9
C-H	C#CCC1C=[C]C=CC1=O + [H] (hydrogen atom)	112.4
C-H	C#CCC1C=C[C]=CC1=O + [H] (hydrogen atom)	110.2
C-H	C#CCC1C=CC=[C]C1=O + [H] (hydrogen atom)	114.0

**C#CC=CC1CC1OC(C)=O**

bond	radicals formed	bond dissociation enthalpy (kcal/mol)
C-C	[C]#C + [CH]=CC1CC1OC(C)=O	140.0
C-C	[CH]=CC#C + CC(=O)OC1[CH]C1	113.8
C-O	C#CC=CC1[CH]C1 + CC([O])=O	96.4
C-C	C#CC=CC1CC1O[C]=O + [CH3] (methyl radical)	95.3
C-H	[C]#CC=CC1CC1OC(C)=O + [H] (hydrogen atom)	128.8
C-H	C#C[C]=CC1CC1OC(C)=O + [H] (hydrogen atom)	102.1
C-H	C#CC=[C]C1CC1OC(C)=O + [H] (hydrogen atom)	109.4
C-H	C#CC=C[C]1CC1OC(C)=O + [H] (hydrogen atom)	91.7
C-H	C#CC=CC1[CH]C1OC(C)=O + [H] (hydrogen atom)	109.5
C-H	C#CC=CC1C[C]1OC(C)=O + [H] (hydrogen atom)	107.0
C-H	C#CC=CC1CC1OC([CH2])=O + [H] (hydrogen atom)	98.7

**C=CCC(=O)c1cc2c(c(S(N)(=O)=O)c1)CC2CCO**

bond	radicals formed	bond dissociation enthalpy (kcal/mol)
C-C	[CH]=C (vinyl radical) + [CH2]C(=O)c1cc2c(c(S(N)(=O)=O)c1)CC2CCO	94.3
C-C	[CH2]C=C (allyl radical) + NS(=O)(=O)c1cc([C]=O)cc2c1CC2CCO	69.2
C-C	C=CC[C]=O + NS(=O)(=O)c1c[c]cc2c1CC2CCO	97.6
C-S	C=CCC(=O)c1c[c]c2c(c1)C(CCO)C2 + N[S](=O)=O	85.1
N-S	C=CCC(=O)c1cc2c(c([S](=O)=O)c1)CC2CCO + [NH2] (amino radical)	76.8
C-C	C=CCC(=O)c1cc2c(c(S(N)(=O)=O)c1)C[CH]2 + [CH2]CO	84.2
C-C	[CH2]C1Cc2c1cc(C(=O)CC=C)cc2S(N)(=O)=O + [CH2]O	86.4
C-O	[CH2]CC1Cc2c1cc(C(=O)CC=C)cc2S(N)(=O)=O + [OH] (hydroxyl radical)	94.2
C-H	[CH]=CCC(=O)c1cc2c(c(S(N)(=O)=O)c1)CC2CCO + [H] (hydrogen atom)	111.0
C-H	C=[C]CC(=O)c1cc2c(c(S(N)(=O)=O)c1)CC2CCO + [H] (hydrogen atom)	108.2
C-H	C=C[CH]C(=O)c1cc2c(c(S(N)(=O)=O)c1)CC2CCO + [H] (hydrogen atom)	80.6
C-H	C=CCC(=O)c1[c]c2c(c(S(N)(=O)=O)c1)CC2CCO + [H] (hydrogen atom)	111.9
N-H	C=CCC(=O)c1cc2c(c(S([NH])(=O)=O)c1)CC2CCO + [H] (hydrogen atom)	106.1
C-H	C=CCC(=O)c1[c]c(S(N)(=O)=O)c2c(c1)C(CCO)C2 + [H] (hydrogen atom)	112.8
C-H	C=CCC(=O)c1cc2c(c(S(N)(=O)=O)c1)[CH]C2CCO + [H] (hydrogen atom)	91.7
C-H	C=CCC(=O)c1cc2c(c(S(N)(=O)=O)c1)C[C]2CCO + [H] (hydrogen atom)	91.1
C-H	C=CCC(=O)c1cc2c(c(S(N)(=O)=O)c1)CC2[CH]CO + [H] (hydrogen atom)	99.3
C-H	C=CCC(=O)c1cc2c(c(S(N)(=O)=O)c1)CC2C[CH]O + [H] (hydrogen atom)	94.8
O-H	C=CCC(=O)c1cc2c(c(S(N)(=O)=O)c1)CC2CC[O] + [H] (hydrogen atom)	104.9